Relaxed molecules: calculated positions (Å); atoms in the order of the SMILES, hydrogens last

**FC(F)(F)[C@H](Cl)CBr**

{"atoms": ["F", "C", "F", "F", "C", "Cl", "C", "Br", "H", "H", "H"],
 "positions": [[1.221, -1.631, -1.33], [0.77, -1.05, -0.226], [1.816, -0.696, 0.518], [0.077, -1.969, 0.461], [-0.139, 0.131, -0.536], [0.731, 1.287, -1.555], [-0.619, 0.779, 0.746], [-2.024, 2.055, 0.39], [-0.977, -0.253, -1.114], [0.186, 1.315, 1.237], [-1.041, 0.033, 1.412]]}

**N#C/C=C/C=C\CC(=O)O**

{"atoms": ["N", "C", "C", "C", "C", "C", "C", "C", "O", "O", "H", "H", "H", "H", "H", "H", "H"],
 "positions": [[-1.741, 4.618, 0.255], [-0.925, 3.825, 0.474], [0.089, 2.859, 0.749], [-0.069, 1.557, 0.449], [0.948, 0.565, 0.726], [0.846, -0.746, 0.462], [-0.332, -1.424, -0.16], [0.071, -2.612, -0.996], [1.174, -3.085, -1.067], [-0.987, -3.112, -1.662], [0.994, 3.223, 1.216], [-0.997, 1.245, -0.013], [1.857, 0.927, 1.189], [1.674, -1.394, 0.714], [-0.929, -0.762, -0.784], [-1.01, -1.807, 0.609], [-0.663, -3.873, -2.16]]}

**COC/C(=C/OC(C)=O)C1CC1**

{"atoms": ["C", "O", "C", "C", "C", "O", "C", "C", "O", "C", "C", "C", "H", "H", "H", "H", "H", "H", "H", "H", "H", "H", "H", "H", "H", "H"],
 "positions": [[-1.954, 1.342, 2.341], [-1.709, -0.005, 2.684], [-0.393, -0.411, 2.366], [-0.128, -0.434, 0.882], [0.895, 0.293, 0.435], [1.234, 0.307, -0.908], [2.343, 1.015, -1.258], [2.548, 0.952, -2.739], [3.032, 1.607, -0.474], [-1.049, -1.282, 0.09], [-1.492, -0.927, -1.309], [-0.589, -2.102, -1.094], [-1.899, 1.5, 1.261], [-1.234, 2.007, 2.829], [-2.955, 1.579, 2.688], [-0.3, -1.418, 2.772], [0.337, 0.236, 2.866], [1.527, 0.899, 1.068], [1.811, 1.59, -3.225], [3.544, 1.304, -2.98], [2.398, -0.063, -3.099], [-1.813, -1.74, 0.699], [-1.061, -0.045, -1.756], [-2.527, -1.116, -1.554], [0.441, -1.998, -1.392], [-1.005, -3.092, -1.192]]}

**Nc1ccc([C@H]2C=CCC[C@H]2Br)cc1**

{"atoms": ["N", "C", "C", "C", "C", "C", "C", "C", "C", "C", "C", "Br", "C", "C", "H", "H", "H", "H", "H", "H", "H", "H", "H", "H", "H", "H", "H", "H"],
 "positions": [[4.283, -0.648, -1.367], [3.033, -0.526, -0.754], [2.127, 0.45, -1.171], [0.91, 0.607, -0.522], [0.554, -0.204, 0.555], [-0.782, -0.074, 1.257], [-1.203, 1.369, 1.378], [-2.185, 1.923, 0.664], [-3.007, 1.176, -0.344], [-2.414, -0.194, -0.676], [-1.937, -0.846, 0.604], [-1.471, -2.716, 0.278], [1.474, -1.164, 0.975], [2.694, -1.327, 0.336], [4.305, -0.333, -2.322], [4.696, -1.561, -1.279], [2.384, 1.096, -2.001], [0.236, 1.387, -0.85], [-0.655, -0.478, 2.264], [-0.638, 1.974, 2.077], [-2.419, 2.97, 0.819], [-4.023, 1.055, 0.044], [-3.103, 1.77, -1.256], [-3.157, -0.823, -1.165], [-1.569, -0.094, -1.358], [-2.758, -0.91, 1.317], [1.228, -1.804, 1.812], [3.392, -2.078, 0.686]]}

**O=CN(CO)Cc1ccncc1**

{"atoms": ["O", "C", "N", "C", "O", "C", "C", "C", "C", "N", "C", "C", "H", "H", "H", "H", "H", "H", "H", "H", "H", "H"],
 "positions": [[1.623, -3.322, 0.478], [0.727, -2.545, 0.75], [0.783, -1.215, 0.498], [2.028, -0.711, -0.051], [3.078, -0.749, 0.876], [-0.149, -0.291, 1.107], [-0.816, 0.623, 0.11], [-1.185, 1.913, 0.474], [-1.832, 2.719, -0.455], [-2.123, 2.331, -1.699], [-1.76, 1.092, -2.04], [-1.111, 0.21, -1.184], [-0.214, -2.863, 1.222], [1.879, 0.329, -0.329], [2.263, -1.302, -0.935], [3.297, -1.68, 0.997], [0.361, 0.308, 1.866], [-0.91, -0.879, 1.623], [-0.97, 2.293, 1.463], [-2.126, 3.727, -0.191], [-1.999, 0.791, -3.052], [-0.838, -0.778, -1.526]]}

**C[C@H](C(=O)O)c1ccc(C(F)(F)F)cc1**

{"atoms": ["C", "C", "C", "O", "O", "C", "C", "C", "C", "C", "F", "F", "F", "C", "C", "H", "H", "H", "H", "H", "H", "H", "H", "H"],
 "positions": [[2.9, 0.423, -0.064], [1.805, -0.265, -0.874], [1.648, 0.397, -2.225], [1.874, 1.554, -2.465], [1.181, -0.463, -3.15], [0.468, -0.227, -0.163], [-0.162, 0.994, 0.089], [-1.371, 1.035, 0.764], [-1.963, -0.149, 1.195], [-3.292, -0.093, 1.887], [-4.3, 0.041, 1.012], [-3.537, -1.199, 2.596], [-3.371, 0.947, 2.725], [-1.351, -1.369, 0.947], [-0.138, -1.403, 0.267], [2.659, 1.472, 0.084], [3.856, 0.366, -0.581], [2.995, -0.057, 0.907], [2.063, -1.308, -1.053], [1.064, 0.045, -3.964], [0.297, 1.914, -0.251], [-1.854, 1.982, 0.959], [-1.814, -2.285, 1.283], [0.34, -2.354, 0.072]]}